Acidities, computed (gas phase, 298.15 K, ±0.02 eV):

**C=CCCC(=NCCC(C)=O)OC**

| ion formed | atom | deprotonation enthalpy (eV) |
| --- | --- | --- |
| C=CCCC(=NC[CH-]C(C)=O)OC | C | 15.415 |
| C=CCCC(=NCCC([CH2-])=O)OC | C | 15.879 |

**C=CCCN=C(CB(O)O)OC**

| ion formed | atom | deprotonation enthalpy (eV) |
| --- | --- | --- |
| C=CCCN=C(CB([O-])O)OC | O | 15.324 |

**C=CCCN=C(CC=O)OC**

| ion formed | atom | deprotonation enthalpy (eV) |
| --- | --- | --- |
| C=CCCN=C([CH-]C=O)OC | C | 14.869 |

**C=CCCN=C(CS)OC**

| ion formed | atom | deprotonation enthalpy (eV) |
| --- | --- | --- |
| C=CCCN=C(C[S-])OC | S | 14.923 |